Calculated reaction thermochemistry (gas phase, 298.15 K, ±0.7 kcal/mol)

| reaction | reaction enthalpy (kcal/mol) | ΔG (kcal/mol) |
| --- | --- | --- |
| N#CNC1(Cl)CC1CCO + hydrogen chloride, Cl -> N#CNC1CC1CCO + chlorine, ClCl | 28.0 | 27.2 |
| CCC1CC1NC#N + methanol, CO -> N#CNC1CC1CCO + methane, C | -7.9 | -5.2 |
| N#CNC1CC1CC=O + hydrogen, [H][H] -> N#CNC1CC1CCO | -18.3 | -9.4 |
| NC(=O)NC1CC1CCO -> N#CNC1CC1CCO + water, O | 33.6 | 21.9 |
| N#CCN + NC(=O)C(N)C(=O)O -> N#CCNC(=O)C(N)C(N)=O + water, O | -5.8 | -4.7 |
| NC(=O)CNC(=O)C(N)C(N)=O -> N#CCNC(=O)C(N)C(N)=O + water, O | 22.2 | 10.4 |
| N#CC(Cl)NC(=O)C(N)C(N)=O + hydrogen chloride, Cl -> N#CCNC(=O)C(N)C(N)=O + chlorine, ClCl | 24.5 | 23.9 |
| acetonitrile, CC#N + CNC(=O)C(N)C(N)=O -> N#CCNC(=O)C(N)C(N)=O + methane, C | 1.9 | 3.7 |
| O=CNC(=O)CCc1ccccc1 + hydrogen, [H][H] -> O=C(CCc1ccccc1)NCO | -10.8 | -1.9 |
| O=C(CCc1cccc([N+](=O)[O-])c1)NCO + water, O -> O=C(CCc1ccccc1)NCO + nitric acid, O[N+](=O)[O-] | 31.1 | 29.5 |
| O=C(CCc1ccccc1)NC(O)Cl + hydrogen chloride, Cl -> O=C(CCc1ccccc1)NCO + chlorine, ClCl | 31.5 | 30.6 |
| CC(=O)NCO + ethylbenzene, CCc1ccccc1 -> O=C(CCc1ccccc1)NCO + methane, C | -3.7 | 0.0 |
| FC(F)CSSCCC(Br)CBr -> C=CCCSSCC(F)F + bromine, BrBr | 28.6 | 16.5 |
| OCCCCSSCC(F)F -> C=CCCSSCC(F)F + water, O | 7.7 | -3.9 |
| C=CCC(Cl)SSCC(F)F + hydrogen chloride, Cl -> C=CCCSSCC(F)F + chlorine, ClCl | 27.9 | 26.9 |
| CC(Br)CCSSCC(F)F -> C=CCCSSCC(F)F + hydrogen bromide, Br | 19.8 | 7.9 |
| hydrogen cyanide, C#N + CCNCN -> N#CCNCN + methane, C | -8.8 | -8.3 |
| N#CC(Cl)NCN + hydrogen chloride, Cl -> N#CCNCN + chlorine, ClCl | 27.4 | 27.1 |
| N#CCNC(N)Cl + hydrogen chloride, Cl -> N#CCNCN + chlorine, ClCl | 34.9 | 34.2 |
| acetonitrile, CC#N + CNCN -> N#CCNCN + methane, C | -2.5 | -1.3 |
| COC(CC(C)C)=NCC(C)(O)O -> COC(CC(C)C)=NCC(C)=O + water, O | 9.1 | -3.3 |
| CN=C(C)CN=C(CC(C)C)OC + water, O -> COC(CC(C)C)=NCC(C)=O + methylamine, CN | 0.3 | -0.6 |
| COC(CC(C)C)=NCC(C)=NO + water, O -> COC(CC(C)C)=NCC(C)=O + hydroxylamine, NO | 11.2 | 9.6 |
| COC(CC(C)C)=NC(Cl)C(C)=O + hydrogen chloride, Cl -> COC(CC(C)C)=NCC(C)=O + chlorine, ClCl | 27.7 | 26.8 |
| CC1CCN(CC=O)C1 + hydrogen, [H][H] -> CC1CCN(CCO)C1 | -19.9 | -10.5 |
| CC1CCN(C)C1 + ethanol, CCO -> CC1CCN(CCO)C1 + methane, C | -6.0 | -3.6 |
| CCN1CCC(C)C1 + methanol, CO -> CC1CCN(CCO)C1 + methane, C | -7.7 | -5.3 |
| CC1CCN(C(Cl)CO)C1 + hydrogen chloride, Cl -> CC1CCN(CCO)C1 + chlorine, ClCl | 35.8 | 35.3 |
| CP(C)(=O)c1cccc(C(F)F)c1[N+](=O)[O-] + water, O -> CP(C)(=O)c1cccc(C(F)F)c1 + nitric acid, O[N+](=O)[O-] | 23.6 | 21.7 |
| CP(C)(=O)c1cc(C(F)F)cc([N+](=O)[O-])c1 + water, O -> CP(C)(=O)c1cccc(C(F)F)c1 + nitric acid, O[N+](=O)[O-] | 28.5 | 27.1 |
| Cc1cccc(P(C)(C)=O)c1 + FCF -> CP(C)(=O)c1cccc(C(F)F)c1 + methane, C | -5.3 | -2.8 |
| CP(=O)(CCl)c1cccc(C(F)F)c1 + hydrogen chloride, Cl -> CP(C)(=O)c1cccc(C(F)F)c1 + chlorine, ClCl | 24.3 | 23.5 |
| FC1OOOC1Cl + hydrogen chloride, Cl -> FC1COOO1 + chlorine, ClCl | 26.6 | 26.3 |
| FC1(Cl)COOO1 + hydrogen chloride, Cl -> FC1COOO1 + chlorine, ClCl | 26.3 | 25.7 |
| CS(=O)(=O)c1n[nH]c(Cl)c1Cl + hydrogen chloride, Cl -> CS(=O)(=O)c1cc(Cl)[nH]n1 + chlorine, ClCl | 23.0 | 22.4 |
| CS(=O)(=O)c1n[nH]c(Cl)c1[N+](=O)[O-] + water, O -> CS(=O)(=O)c1cc(Cl)[nH]n1 + nitric acid, O[N+](=O)[O-] | 19.2 | 17.3 |
| O=S(=O)(CCl)c1cc(Cl)[nH]n1 + hydrogen chloride, Cl -> CS(=O)(=O)c1cc(Cl)[nH]n1 + chlorine, ClCl | 23.5 | 22.8 |
| C=COCC(C)(Cl)C(F)F -> C=COCC(=C)C(F)F + hydrogen chloride, Cl | 17.5 | 6.2 |
| C=C(COC(Br)CBr)C(F)F -> C=COCC(=C)C(F)F + bromine, BrBr | 28.9 | 17.1 |
| C=C(COCCBr)C(F)F -> C=COCC(=C)C(F)F + hydrogen bromide, Br | 12.2 | 1.8 |
| C=COCC(C)(Br)C(F)F -> C=COCC(=C)C(F)F + hydrogen bromide, Br | 19.1 | 7.7 |
| COC(=O)C(=O)CC(O)CO -> COC(=O)C(=O)C=CCO + water, O | 11.2 | -0.9 |
| COC(=O)C(=O)C(O)CCO -> COC(=O)C(=O)C=CCO + water, O | 12.5 | 0.3 |
| COC(=O)C(O)(C#N)C=CCO -> COC(=O)C(=O)C=CCO + hydrogen cyanide, C#N | 10.3 | -0.7 |
| CN=C(C=CCO)C(=O)OC + water, O -> COC(=O)C(=O)C=CCO + methylamine, CN | 3.7 | 1.8 |